Bonds broken and formed (calculated, isolated molecules, 298.15 K, bond dissociation enthalpies in kJ/mol, from a machine-learned potential, ±2 kJ/mol)

CC(C)(C#N)CC(=O)O + ammonia, N → CC(C)(C#N)CC(N)=O + water, O; broken C-O in CC(C)(C#N)CC(=O)O 457.6, N-H in ammonia, N 448.6; formed C-N in CC(C)(C#N)CC(N)=O 419.8, O-H in water, O 496.4; ΔH 906.2 - 916.2 = -10.0 kJ/mol

CC(C)(C#N)CC(F)(F)F + chloromethane, CCl → methane, C + CC(C)(C#N)C(Cl)C(F)(F)F; broken H-C in CC(C)(C#N)CC(F)(F)F 428.8, C-Cl in chloromethane, CCl 349.7; formed H-C in methane, C 438.0, C-Cl in CC(C)(C#N)C(Cl)C(F)(F)F 335.5; ΔH 778.5 - 773.5 = 5.0 kJ/mol

CC(C)(C#N)CC1CC1 + bromine, BrBr → BrCC1CC1 + CC(C)(Br)C#N; broken C-C in CC(C)(C#N)CC1CC1 321.8, Br-Br in bromine, BrBr 192.5; formed C-Br in BrCC1CC1 287.7, C-Br in CC(C)(Br)C#N 239.9; ΔH 514.3 - 527.6 = -13.3 kJ/mol

CC(C)(C#N)CC=O + hydrogen chloride, Cl → CC(C)(Cl)CC=O + hydrogen cyanide, C#N; broken C-C in CC(C)(C#N)CC=O 484.7, Cl-H in hydrogen chloride, Cl 431.1; formed C-Cl in CC(C)(Cl)CC=O 350.2, C-H in hydrogen cyanide, C#N 528.3; ΔH 915.8 - 878.5 = 37.3 kJ/mol